**Calculated enthalpies of isomers (gas phase, 298.15 K)**

**C5H7FN2O (±0.018 eV)**

isomer: relative enthalpy (eV)
N#CCCC(=N)OCF: 0.000
CC(=O)[C@](N)(C#N)CF: 0.057
N#CCC(=N)OCCF: 0.173
N#C[C@](N)(C=O)CCF: 0.273
CN(C)c1coc(F)n1: 0.468
C#CCNC(=O)[C@H](N)F: 0.880
C#C[C@H](N)C(=O)NCF: 0.987
CN(C)c1cc(F)no1: 1.417

**C10H11ClO2 (±0.01 eV)**

COc1ccc(/C=C\OCCl)cc1: 0.000
COc1ccc(/C=C/OCCl)cc1: 0.014

**C7H16O4 (±0.009 eV)**

COC[C@H](O)[C@@H](O)CCCO: 0.000
COC[C@H](O)[C@H](O)CCCO: 0.056

**C9H8 (±0.018 eV)**

C1=C(c2ccccc2)C1: 0.000
C1=CC1c1ccccc1: 0.270
C#CC1C=CC=CC=C1: 0.736
C#C[C@H]1[C@@H]2C=CC=C[C@H]12: 0.884
CC#CC1=C[C@H]1C#CC: 3.219
C#CC[C@H]1C=C1C#CC: 3.387

**C7H11ClO4S (±0.02 eV)**

C=C[C@H](OC(=O)CCCl)S(C)(=O)=O: 0.000
CS(=O)(=O)[C@]1(Cl)COCC[C@H]1C=O: 0.276

**C9H14O3 (±0.01 eV)**

C=CCCC(=O)/C=C(\O)CCO: 0.000
C=CCCC(=O)/C=C(/O)CCO: 0.338

**C13H14O (±0.01 eV)**

C=C/C=C(/C(=O)CC)c1ccccc1: 0.000
C=C/C=C(\C(=O)CC)c1ccccc1: 0.075

**C21H31NO (±0.014 eV)**

C[C@H]1CC[C@H]2CCC[C@H]2[C@H]1[C@@H](O)[C@H]1C[C@@H]1NCc1ccccc1: 0.000
C[C@H]1CC[C@H]2CCC[C@@H]2[C@H]1[C@@H](O)[C@H]1C[C@H]1NCc1ccccc1: 0.015
C[C@H]1CC[C@H]2CCC[C@H]2[C@H]1[C@H](O)[C@@H]1C[C@H]1NCc1ccccc1: 0.076
C[C@H]1CC[C@@H]2CCC[C@H]2[C@H]1[C@H](O)[C@H]1C[C@@H]1NCc1ccccc1: 0.094